Calculated reaction enthalpies from bond strengths (isolated molecules, 298.15 K, bond dissociation enthalpies in kcal/mol, from a machine-learned potential, ±0.6 kcal/mol)

CC(C)(C)N1CC(C#N)CC1=O + chloromethane (CCl) → CN1CC(C#N)CC1=O + CC(C)(C)Cl
Broken: N-C in CC(C)(C)N1CC(C#N)CC1=O 92.3, C-Cl in chloromethane (CCl) 83.6
Formed: N-C in CN1CC(C#N)CC1=O 94.7, C-Cl in CC(C)(C)Cl 85.4
ΔH = 175.9 - 180.1 = -4.2 kcal/mol

CC(C)(C)N1CC(C2CC2)CC1=O + water (O) → CC(C)(C)N1CC(O)CC1=O + cyclopropane (C1CC1)
Broken: C-C in CC(C)(C)N1CC(C2CC2)CC1=O 97.3, O-H in water (O) 118.6
Formed: C-O in CC(C)(C)N1CC(O)CC1=O 94.2, C-H in cyclopropane (C1CC1) 108.7
ΔH = 215.9 - 202.9 = 13.0 kcal/mol